Computed reaction thermochemistry (isolated molecules, 298.15 K, from a machine-learned potential, ±3 kJ/mol)

| reaction | ΔH (kJ/mol) |
| --- | --- |
| C=Cc1ncccc1C + hydrogen chloride, Cl → Cc1cccnc1CCCl | -58.4 |
| C=Cc1ncccc1C + chlorine, ClCl → C=Cc1nc(Cl)ccc1C + hydrogen chloride, Cl | -130.5 |
| C=Cc1ncccc1C + nitric acid, O[N+](=O)[O-] → C=Cc1nccc([N+](=O)[O-])c1C + water, O | -106.9 |
| C=Cc1ncccc1C + nitric acid, O[N+](=O)[O-] → C=Cc1ncc([N+](=O)[O-])cc1C + water, O | -122.4 |
| C=Cc1ncccc1C + hydrogen bromide, Br → Cc1cccnc1C(C)Br | -71.8 |
| C=Cc1ncccc1C + chlorine, ClCl → C=Cc1ncccc1CCl + hydrogen chloride, Cl | -111.1 |
| C=Cc1ncccc1C + hydrogen, [H][H] → CCc1ncccc1C | -119.9 |
| C=Cc1ncccc1C + bromine, BrBr → Cc1cccnc1C(Br)CBr | -117.4 |
| C=Cc1ncccc1S + nitric acid, O[N+](=O)[O-] → C=Cc1nc([N+](=O)[O-])ccc1S + water, O | -121.1 |
| C=Cc1ncccc1S + hydrogen chloride, Cl → Sc1cccnc1CCCl | -61.6 |
| C=Cc1ncccc1S + methane, C → ethylene, C=C + Cc1ncccc1S | 23.0 |
| C=Cc1ncccc1S + hydrogen bromide, Br → Sc1cccnc1CCBr | -71.2 |
| C=Cc1ncccc1S + nitric acid, O[N+](=O)[O-] → C=Cc1ncc([N+](=O)[O-])cc1S + water, O | -117.2 |
| C=Cc1ncccc1S + hydrogen, [H][H] → CCc1ncccc1S | -124.1 |
| C=Cc1ncccc1S + bromine, BrBr → Sc1cccnc1C(Br)CBr | -119.7 |
| C=Cc1ncccc1S + 1,3-butadiene, C=CC=C → Sc1cccnc1C1CC=CCC1 | -162.6 |
| CCc1cccnc1C + methane, C → ethane, CC + Cc1cccnc1C | 8.2 |
| CCc1cccnc1C + nitric acid, O[N+](=O)[O-] → CCc1cc([N+](=O)[O-])cnc1C + water, O | -123.8 |
| CCc1cccnc1C + chlorine, ClCl → Cc1ncccc1CCCl + hydrogen chloride, Cl | -119.7 |
| CCc1cccnc1C + chlorine, ClCl → CCc1cccnc1CCl + hydrogen chloride, Cl | -112.7 |
| CCc1cccnc1C + chlorine, ClCl → CCc1cc(Cl)cnc1C + hydrogen chloride, Cl | -120.8 |
| CCc1cccnc1C + nitric acid, O[N+](=O)[O-] → CCc1c([N+](=O)[O-])ccnc1C + water, O | -108.7 |
| CCc1cccnc1C + chlorine, ClCl → CCc1ccc(Cl)nc1C + hydrogen chloride, Cl | -130.3 |
| CCc1cccnc1N + methane, C → ethane, CC + Cc1cccnc1N | 7.9 |
| CCc1cccnc1N + nitric acid, O[N+](=O)[O-] → CCc1cc([N+](=O)[O-])cnc1N + water, O | -131.3 |
| CCc1cccnc1N + nitric acid, O[N+](=O)[O-] → CCc1c([N+](=O)[O-])ccnc1N + water, O | -114.3 |
| CCc1cccnc1N + chlorine, ClCl → Nc1ncccc1CCCl + hydrogen chloride, Cl | -121.4 |
| CCc1cccnc1N + chlorine, ClCl → CCc1c(Cl)ccnc1N + hydrogen chloride, Cl | -125.4 |
| CCc1cccnc1N + chlorine, ClCl → CCc1ccc(Cl)nc1N + hydrogen chloride, Cl | -130.6 |
| CCc1cccnc1N + chlorine, ClCl → CC(Cl)c1cccnc1N + hydrogen chloride, Cl | -130.9 |
| CCc1ncccc1C + chlorine, ClCl → CCc1nccc(Cl)c1C + hydrogen chloride, Cl | -122.6 |
| CCc1ncccc1C + chlorine, ClCl → Cc1cccnc1C(C)Cl + hydrogen chloride, Cl | -125.8 |
| CCc1ncccc1C + methane, C → ethane, CC + Cc1cccnc1C | 8.7 |
| CCc1ncccc1C + nitric acid, O[N+](=O)[O-] → CCc1nc([N+](=O)[O-])ccc1C + water, O | -126.4 |
| CCc1ncccc1C + nitric acid, O[N+](=O)[O-] → CCc1nccc([N+](=O)[O-])c1C + water, O | -110.1 |
| CCc1ncccc1C + chlorine, ClCl → Cc1cccnc1CCCl + hydrogen chloride, Cl | -123.3 |
| CCc1ncccc1C + chlorine, ClCl → CCc1ncc(Cl)cc1C + hydrogen chloride, Cl | -120.7 |
| CCc1ncccc1F + chlorine, ClCl → Fc1cccnc1CCCl + hydrogen chloride, Cl | -119.8 |
| CCc1ncccc1F + chlorine, ClCl → CCc1nccc(Cl)c1F + hydrogen chloride, Cl | -112.3 |
| CCc1ncccc1F + methane, C → ethane, CC + Cc1ncccc1F | 10.0 |
| CCc1ncccc1F + chlorine, ClCl → CC(Cl)c1ncccc1F + hydrogen chloride, Cl | -119.8 |
| CCc1ncccc1F + nitric acid, O[N+](=O)[O-] → CCc1nccc([N+](=O)[O-])c1F + water, O | -90.8 |
| CCc1ncccc1F + nitric acid, O[N+](=O)[O-] → CCc1nc([N+](=O)[O-])ccc1F + water, O | -119.3 |
| CCc1ncccc1F + chlorine, ClCl → CCc1nc(Cl)ccc1F + hydrogen chloride, Cl | -125.8 |
| CCc1ncccc1S + nitric acid, O[N+](=O)[O-] → CCc1nc([N+](=O)[O-])ccc1S + water, O | -122.6 |
| CCc1ncccc1S + methane, C → ethane, CC + Cc1ncccc1S | 11.2 |
| CCc1ncccc1S + chlorine, ClCl → CCc1nc(Cl)ccc1S + hydrogen chloride, Cl | -128.4 |
| CCc1ncccc1S + chlorine, ClCl → CC(Cl)c1ncccc1S + hydrogen chloride, Cl | -126.6 |
| CCc1ncccc1S + nitric acid, O[N+](=O)[O-] → CCc1nccc([N+](=O)[O-])c1S + water, O | -107.0 |
| CCc1ncccc1S + chlorine, ClCl → Sc1cccnc1CCCl + hydrogen chloride, Cl | -122.2 |
| CCc1ncccc1S + chlorine, ClCl → CCc1ncc(Cl)cc1S + hydrogen chloride, Cl | -118.8 |
| COc1cccnc1C + chlorine, ClCl → COc1cc(Cl)cnc1C + hydrogen chloride, Cl | -120.5 |
| COc1cccnc1C + nitric acid, O[N+](=O)[O-] → COc1cc([N+](=O)[O-])cnc1C + water, O | -124.0 |
| COc1cccnc1C + nitric acid, O[N+](=O)[O-] → COc1ccc([N+](=O)[O-])nc1C + water, O | -126.3 |
| COc1cccnc1C + chlorine, ClCl → Cc1ncccc1OCCl + hydrogen chloride, Cl | -125.1 |
| COc1cccnc1C + chlorine, ClCl → COc1cccnc1CCl + hydrogen chloride, Cl | -110.1 |
| COc1cccnc1C + chlorine, ClCl → COc1ccc(Cl)nc1C + hydrogen chloride, Cl | -127.5 |
| COc1cccnc1O + chlorine, ClCl → COc1ccc(Cl)nc1O + hydrogen chloride, Cl | -124.8 |
| COc1cccnc1O + nitric acid, O[N+](=O)[O-] → COc1ccc([N+](=O)[O-])nc1O + water, O | -123.7 |
| COc1cccnc1O + chlorine, ClCl → Oc1ncccc1OCCl + hydrogen chloride, Cl | -127.6 |
| COc1cccnc1O + chlorine, ClCl → COc1cc(Cl)cnc1O + hydrogen chloride, Cl | -117.6 |
| COc1cccnc1O + nitric acid, O[N+](=O)[O-] → COc1c([N+](=O)[O-])ccnc1O + water, O | -96.6 |
| COc1ncccc1O + nitric acid, O[N+](=O)[O-] → COc1nccc([N+](=O)[O-])c1O + water, O | -115.3 |
| COc1ncccc1O + chlorine, ClCl → COc1nc(Cl)ccc1O + hydrogen chloride, Cl | -125.4 |
| COc1ncccc1O + chlorine, ClCl → COc1ncc(Cl)cc1O + hydrogen chloride, Cl | -117.1 |
| COc1ncccc1O + nitric acid, O[N+](=O)[O-] → COc1nc([N+](=O)[O-])ccc1O + water, O | -125.5 |
| COc1ncccc1O + chlorine, ClCl → Oc1cccnc1OCCl + hydrogen chloride, Cl | -121.6 |
| COc1ncccc1S + nitric acid, O[N+](=O)[O-] → COc1ncc([N+](=O)[O-])cc1S + water, O | -121.1 |
| COc1ncccc1S + nitric acid, O[N+](=O)[O-] → COc1nccc([N+](=O)[O-])c1S + water, O | -103.4 |
| COc1ncccc1S + chlorine, ClCl → COc1ncc(Cl)cc1S + hydrogen chloride, Cl | -116.5 |
| COc1ncccc1S + chlorine, ClCl → COc1nc(Cl)ccc1S + hydrogen chloride, Cl | -126.9 |
| COc1ncccc1S + chlorine, ClCl → Sc1cccnc1OCCl + hydrogen chloride, Cl | -121.5 |
| CSc1cccnc1F + chlorine, ClCl → CSc1ccc(Cl)nc1F + hydrogen chloride, Cl | -123.7 |
| CSc1cccnc1F + hydrogen peroxide, OO → CS(=O)c1cccnc1F + water, O | -213.2 |
| CSc1cccnc1F + chlorine, ClCl → Fc1ncccc1SCCl + hydrogen chloride, Cl | -112.2 |
| CSc1cccnc1F + chlorine, ClCl → CSc1c(Cl)ccnc1F + hydrogen chloride, Cl | -113.7 |
| CSc1cccnc1F + nitric acid, O[N+](=O)[O-] → CSc1cc([N+](=O)[O-])cnc1F + water, O | -113.0 |
| CSc1cccnc1F + nitric acid, O[N+](=O)[O-] → CSc1c([N+](=O)[O-])ccnc1F + water, O | -92.5 |